Deprotonation enthalpies, calculated (isolated molecules, 298.15 K, ±3 kJ/mol):

Fc1cccc(NCC(F)(F)F)c1

| ion formed | atom | deprotonation enthalpy (kJ/mol) |
| --- | --- | --- |
| Fc1cccc([N-]CC(F)(F)F)c1 | N | 1455.1 |

O=S(=O)(Nc1nnn[nH]1)c1ncc(O)nc1Cl

| ion formed | atom | deprotonation enthalpy (kJ/mol) |
| --- | --- | --- |
| O=S(=O)(Nc1nnn[nH]1)c1ncc([O-])nc1Cl | O | 1284.3 |
| O=S(=O)([N-]c1nnn[nH]1)c1ncc(O)nc1Cl | N | 1310.1 |
| O=S(=O)(Nc1nnn[n-]1)c1ncc(O)nc1Cl | N | 1345.7 |